# Effects of one substituent (computed, isolated molecules, 298.15 K, machine-learned potential, ±0.5 kcal/mol)

## Deprotonation enthalpy

{"substituent": "chloro", "molecule": "N#CC(O)CC(=O)CCl", "product": "N#CC([O-])CC(=O)CCl", "deprotonation_enthalpy_kcal_per_mol": 342.4}
{"substituent": "4-methoxyphenyl", "molecule": "COc1ccc(CC(=O)CC(O)C#N)cc1", "product": "COc1ccc(CC(=O)CC([O-])C#N)cc1", "deprotonation_enthalpy_kcal_per_mol": 344.3}
{"substituent": "propargyl", "molecule": "C#CCCC(=O)CC(O)C#N", "product": "C#CCCC(=O)CC([O-])C#N", "deprotonation_enthalpy_kcal_per_mol": 345.0}
{"substituent": "methylthio", "molecule": "CSCC(=O)CC(O)C#N", "product": "CSCC(=O)CC([O-])C#N", "deprotonation_enthalpy_kcal_per_mol": 345.1}
{"substituent": "methoxy", "molecule": "COCC(=O)CC(O)C#N", "product": "COCC(=O)CC([O-])C#N", "deprotonation_enthalpy_kcal_per_mol": 345.6}

{"substituent": "methylsulfonyl", "molecule": "CN(C)c1cccc(S(=O)(=O)NCS(C)(=O)=O)c1", "product": "CN(C)c1cccc(S(=O)(=O)[N-]CS(C)(=O)=O)c1", "deprotonation_enthalpy_kcal_per_mol": 329.7}
{"substituent": "carboxy", "molecule": "CN(C)c1cccc(S(=O)(=O)NCC(=O)O)c1", "product": "CN(C)c1cccc(S(=O)(=O)[N-]CC(=O)O)c1", "deprotonation_enthalpy_kcal_per_mol": 331.3}
{"substituent": "methoxycarbonyl", "molecule": "COC(=O)CNS(=O)(=O)c1cccc(N(C)C)c1", "product": "COC(=O)C[N-]S(=O)(=O)c1cccc(N(C)C)c1", "deprotonation_enthalpy_kcal_per_mol": 341.7}
{"substituent": "acetyl", "molecule": "CC(=O)CNS(=O)(=O)c1cccc(N(C)C)c1", "product": "CC(=O)C[N-]S(=O)(=O)c1cccc(N(C)C)c1", "deprotonation_enthalpy_kcal_per_mol": 343.4}
{"substituent": "cyclopropyl", "molecule": "CN(C)c1cccc(S(=O)(=O)NCC2CC2)c1", "product": "CN(C)c1cccc(S(=O)(=O)[N-]CC2CC2)c1", "deprotonation_enthalpy_kcal_per_mol": 344.9}

## Proton affinity

{"substituent": "cyanomethyl", "molecule": "N#CCCC(=N)C1CO1", "product": "N#CCCC(=[NH2+])C1CO1", "proton_affinity_kcal_per_mol": 217.9}
{"substituent": "H", "molecule": "CC(=N)C1CO1", "product": "CC(=[NH2+])C1CO1", "proton_affinity_kcal_per_mol": 223.3}
{"substituent": "hydroxymethyl", "molecule": "N=C(CCO)C1CO1", "product": "[NH2+]=C(CCO)C1CO1", "proton_affinity_kcal_per_mol": 227.4}
{"substituent": "tert-butyl", "molecule": "CC(C)(C)CC(=N)C1CO1", "product": "CC(C)(C)CC(=[NH2+])C1CO1", "proton_affinity_kcal_per_mol": 228.1}
{"substituent": "aminomethyl", "molecule": "N=C(CCN)C1CO1", "product": "NCCC(=[NH2+])C1CO1", "proton_affinity_kcal_per_mol": 233.5}